Computed tautomeric equilibria (gas phase, 298.15 K, ±2 kJ/mol):

{"tautomer_a": "O=C1CCC(O)CC1c1ccccc1", "tautomer_b": "OC1=C(c2ccccc2)CC(O)CC1", "delta_h_a_to_b_kj_per_mol": 20.9, "delta_g_a_to_b_kj_per_mol": 21.7}
{"tautomer_a": "O=C1CCC(O)CC1c1ccccc1", "tautomer_b": "OC1=CCC(O)CC1c1ccccc1", "delta_h_a_to_b_kj_per_mol": 35.7, "delta_g_a_to_b_kj_per_mol": 36.3}
{"tautomer_a": "O=C1CCC(S)CC1C(F)(F)F", "tautomer_b": "OC1=C(C(F)(F)F)CC(S)CC1", "delta_h_a_to_b_kj_per_mol": 25.7, "delta_g_a_to_b_kj_per_mol": 25.2}
{"tautomer_a": "O=C1CCC(S)CC1C(F)(F)F", "tautomer_b": "OC1=CCC(S)CC1C(F)(F)F", "delta_h_a_to_b_kj_per_mol": 35.5, "delta_g_a_to_b_kj_per_mol": 35.2}